Bond dissociation enthalpies of CSCC=CF (computed, isolated molecules, 298.15 K, machine-learned potential, ±1.8 kJ/mol)

bond: radicals formed; bond dissociation enthalpy (kJ/mol)
- C-S: C[S] + [CH2]C=CF; 247
- C-S: [CH3] + FC=CC[S]; 314
- C-H: CS[CH]C=CF + [H]; 349
- C-H: [CH2]SCC=CF + [H]; 395
- C-C: [CH2]SC + [CH]=CF; 408
- C-H: CSC[C]=CF + [H]; 468
- C-H: CSCC=[C]F + [H]; 474
- C-F: [CH]=CCSC + [F]; 519